Calculated reaction enthalpies from bond strengths (isolated molecules, 298.15 K, bond dissociation enthalpies in kcal/mol, from a machine-learned potential, ±0.5 kcal/mol)

CC#CCN=CB(O)O + Cl (hydrogen chloride) -> CC#CCCl + N=CB(O)O: ΔH 7.0 kcal/mol
  broken: C-N in CC#CCN=CB(O)O 61.0, Cl-H in Cl (hydrogen chloride) 103.0
  formed: C-Cl in CC#CCCl 70.1, N-H in N=CB(O)O 86.9